Computed enthalpies of homolysis (gas phase, 298.15 K, some bonds left out, from a machine-learned potential, ±0.5 kcal/mol)

CC(=O)Oc1cccc(C=CCC=O)c1

bond: radicals formed | enthalpy of homolysis (kcal/mol)
C-C: methyl radical, [CH3] + O=[C]Oc1cccc(C=CCC=O)c1 | 93.3
C-O: acetyl radical, C[C]=O + [O]c1cccc(C=CCC=O)c1 | 75.9
C-O: CC([O])=O + O=CCC=Cc1c[c]ccc1 | 99.8
C-C: CC(=O)Oc1c[c]ccc1 + [CH]=CCC=O | 116.8
C-C: [CH]=Cc1cccc(OC(C)=O)c1 + [CH2]C=O | 93.5
C-C: [CH2]C=Cc1cccc(OC(C)=O)c1 + formyl radical, [CH]=O | 63.9
C-H: [CH2]C(=O)Oc1cccc(C=CCC=O)c1 + hydrogen atom, [H] | 98.6
C-H: CC(=O)Oc1[c]ccc(C=CCC=O)c1 + hydrogen atom, [H] | 113.9
C-H: CC(=O)Oc1c[c]cc(C=CCC=O)c1 + hydrogen atom, [H] | 112.8
C-H: CC(=O)Oc1cc[c]c(C=CCC=O)c1 + hydrogen atom, [H] | 113.4
C-H: CC(=O)Oc1cccc([C]=CCC=O)c1 + hydrogen atom, [H] | 104.4
C-H: CC(=O)Oc1cccc(C=[C]CC=O)c1 + hydrogen atom, [H] | 108.9
C-H: CC(=O)Oc1cccc(C=C[CH]C=O)c1 + hydrogen atom, [H] | 77.1
C-H: CC(=O)Oc1cccc(C=CC[C]=O)c1 + hydrogen atom, [H] | 88.9
C-H: CC(=O)Oc1[c]c(C=CCC=O)ccc1 + hydrogen atom, [H] | 111.2

C=CC(OC(=O)CCCO)C1CC1

C-C: vinyl radical, [CH]=C + O=C(CCCO)O[CH]C1CC1 | 98.2
C-O: C=C[CH]C1CC1 + [O]C(=O)CCCO | 75.1
C-O: C=CC([O])C1CC1 + O=[C]CCCO | 101.7
C-C: C=CC(O[C]=O)C1CC1 + [CH2]CCO | 94.6
C-C: [CH2]C(=O)OC(C=C)C1CC1 + [CH2]CO | 87.8
C-C: [CH2]CC(=O)OC(C=C)C1CC1 + [CH2]O | 88.0
C-O: [CH2]CCC(=O)OC(C=C)C1CC1 + hydroxyl radical, [OH] | 95.8
C-C: C=C[CH]OC(=O)CCCO + [CH]1CC1 | 84.6
C-H: [CH]=CC(OC(=O)CCCO)C1CC1 + hydrogen atom, [H] | 111.9
C-H: C=[C]C(OC(=O)CCCO)C1CC1 + hydrogen atom, [H] | 109.7
C-H: C=C[C](OC(=O)CCCO)C1CC1 + hydrogen atom, [H] | 85.0
C-H: C=CC(OC(=O)[CH]CCO)C1CC1 + hydrogen atom, [H] | 94.1
C-H: C=CC(OC(=O)C[CH]CO)C1CC1 + hydrogen atom, [H] | 99.4
C-H: C=CC(OC(=O)CC[CH]O)C1CC1 + hydrogen atom, [H] | 93.4
O-H: C=CC(OC(=O)CCC[O])C1CC1 + hydrogen atom, [H] | 105.3
C-H: C=CC(OC(=O)CCCO)[C]1CC1 + hydrogen atom, [H] | 108.0
C-H: C=CC(OC(=O)CCCO)C1[CH]C1 + hydrogen atom, [H] | 109.5

OCC1CCSCC1

C-O: hydroxyl radical, [OH] + [CH2]C1CCSCC1 | 94.2
C-C: [CH2]O + [CH]1CCSCC1 | 85.9
O-H: [O]CC1CCSCC1 + hydrogen atom, [H] | 104.7
C-H: O[CH]C1CCSCC1 + hydrogen atom, [H] | 95.3
C-H: OC[C]1CCSCC1 + hydrogen atom, [H] | 97.8
C-H: OCC1[CH]CSCC1 + hydrogen atom, [H] | 99.0
C-H: OCC1C[CH]SCC1 + hydrogen atom, [H] | 94.0

CCCSCOC

C-C: methyl radical, [CH3] + [CH2]CSCOC | 88.5
C-C: ethyl radical, [CH2]C + [CH2]SCOC | 82.2
C-S: [CH2]CC + COC[S] | 74.2
C-S: CCC[S] + [CH2]OC | 71.5
C-O: [CH2]SCCC + methoxy radical, C[O] | 79.1
C-O: CCCSC[O] + methyl radical, [CH3] | 82.5
C-H: [CH2]CCSCOC + hydrogen atom, [H] | 101.5
C-H: C[CH]CSCOC + hydrogen atom, [H] | 97.2
C-H: CC[CH]SCOC + hydrogen atom, [H] | 93.8
C-H: CCCS[CH]OC + hydrogen atom, [H] | 92.9
C-H: [CH2]OCSCCC + hydrogen atom, [H] | 97.0

CCc1ncccc1N(C)C

C-C: methyl radical, [CH3] + [CH2]c1ncccc1N(C)C | 77.5
C-C: ethyl radical, [CH2]C + CN(C)c1[c]nccc1 | 93.9
C-N: CCc1[c]cccn1 + C[N]C | 92.3
C-N: CCc1ncccc1[N]C + methyl radical, [CH3] | 67.5
C-H: [CH2]Cc1ncccc1N(C)C + hydrogen atom, [H] | 101.1
C-H: C[CH]c1ncccc1N(C)C + hydrogen atom, [H] | 86.5
C-H: CCc1n[c]ccc1N(C)C + hydrogen atom, [H] | 107.4
C-H: CCc1nc[c]cc1N(C)C + hydrogen atom, [H] | 112.5
C-H: CCc1ncc[c]c1N(C)C + hydrogen atom, [H] | 111.2
C-H: [CH2]N(C)c1cccnc1CC + hydrogen atom, [H] | 92.0

CC(C)C1CN(O)CCO1

C-C: methyl radical, [CH3] + C[CH]C1CN(O)CCO1 | 89.0
C-C: isopropyl radical, C[CH]C + ON1C[CH]OCC1 | 87.0
N-O: CC(C)C1C[N]CCO1 + hydroxyl radical, [OH] | 62.8
C-H: [CH2]C(C)C1CN(O)CCO1 + hydrogen atom, [H] | 101.8
C-H: C[C](C)C1CN(O)CCO1 + hydrogen atom, [H] | 98.9
C-H: CC(C)[C]1CN(O)CCO1 + hydrogen atom, [H] | 97.7
C-H: CC(C)C1[CH]N(O)CCO1 + hydrogen atom, [H] | 96.1
O-H: CC(C)C1CN([O])CCO1 + hydrogen atom, [H] | 75.3
C-H: CC(C)C1CN(O)[CH]CO1 + hydrogen atom, [H] | 96.4
C-H: CC(C)C1CN(O)C[CH]O1 + hydrogen atom, [H] | 99.0

Cc1cccc2cc(-c3ccccc3)[nH]c12

C-C: methyl radical, [CH3] + [c]1cccc2cc(-c3ccccc3)[nH]c12 | 104.8
C-C: Cc1cccc2c[c][nH]c12 + phenyl radical, [c]1ccccc1 | 126.2
C-H: [CH2]c1cccc2cc(-c3ccccc3)[nH]c12 + hydrogen atom, [H] | 88.9
C-H: Cc1[c]ccc2cc(-c3ccccc3)[nH]c12 + hydrogen atom, [H] | 113.0
C-H: Cc1c[c]cc2cc(-c3ccccc3)[nH]c12 + hydrogen atom, [H] | 112.9
C-H: Cc1cc[c]c2cc(-c3ccccc3)[nH]c12 + hydrogen atom, [H] | 113.3
C-H: Cc1cccc2[c]c(-c3ccccc3)[nH]c12 + hydrogen atom, [H] | 119.5
C-H: Cc1cccc2cc(-c3[c]cccc3)[nH]c12 + hydrogen atom, [H] | 111.5
C-H: Cc1cccc2cc(-c3c[c]ccc3)[nH]c12 + hydrogen atom, [H] | 112.6
C-H: Cc1cccc2cc(-c3cc[c]cc3)[nH]c12 + hydrogen atom, [H] | 113.0
N-H: Cc1cccc2c1[N]C(c1ccccc1)=C2 + hydrogen atom, [H] | 90.1

CS(=O)(=O)N1CCN(Br)CC1

C-S: methyl radical, [CH3] + O=[S](=O)N1CCN(Br)CC1 | 73.3
N-S: C[S](=O)=O + BrN1CC[N]CC1 | 71.4
Br-N: CS(=O)(=O)N1CC[N]CC1 + bromine atom, [Br] | 48.1
C-H: [CH2]S(=O)(=O)N1CCN(Br)CC1 + hydrogen atom, [H] | 102.8
C-H: CS(=O)(=O)N1[CH]CN(Br)CC1 + hydrogen atom, [H] | 94.7